Geometry (computed, isolated molecules, Å, at the energy minimum)

37
C12H22N2O
C 0.8235 -0.7523 -2.2432
C 2.1392 1.2203 0.8051
C -0.2888 -0.1105 1.9510
N -3.1158 -0.1893 -0.6099
N -1.4289 0.1912 -2.2811
C 1.3542 0.1541 0.0360
H 0.3430 -0.9205 2.3354
C -0.7972 -1.1136 -0.3262
C 2.4182 0.8461 2.2600
O -0.0076 1.1101 2.6144
H -0.3049 -2.0513 -0.0383
H -2.6367 -2.1951 -0.5313
H 1.3673 -1.6797 -2.0436
H -1.2811 0.3459 -3.2720
H -2.5261 -1.3641 1.0028
H -2.8951 0.6788 -0.1369
H -0.6148 0.9747 0.1659
C -0.1226 0.0370 0.4417
H -3.4131 0.8161 -2.4044
H 2.6464 -0.2210 2.3078
C -0.6282 -0.9524 -1.8454
C 1.4686 0.3858 -1.4672
H 1.6133 2.1772 0.7535
H -1.3186 -0.3559 2.2033
C 1.2720 1.1886 3.2080
H -3.2119 -0.9448 -2.5148
H 1.3144 0.5476 4.0962
H 0.8849 -0.5753 -3.3205
H 1.8287 -0.8139 0.2566
H 2.5217 0.4731 -1.7439
H 1.3568 2.2227 3.5389
H 3.0938 1.3568 0.2918
H 3.3098 1.3627 2.6205
C -2.8487 -0.0316 -2.0200
H -0.9988 -1.8814 -2.3112
C -2.3025 -1.2678 -0.0572
H 0.9855 1.3317 -1.7219

Structure: C1COC[C@H]2[C@H](C1)CC[C@@H]1NCNC[C@H]21

21
C7H11NO2
H 2.3312 -2.0461 -0.6055
C -2.3397 -0.0401 -0.4898
H 3.2524 -0.5232 -0.6260
N -0.6689 -0.7660 1.7431
O 0.8490 -2.5614 1.5522
H -0.2916 1.3346 1.6114
H -2.5368 -0.9577 0.0453
C -0.4019 0.4504 0.9796
O 1.1923 -0.3167 -0.7650
H -2.9880 0.2048 -1.3191
H -1.7080 2.1976 -1.7022
C -1.3212 0.7546 -0.1644
H -1.0074 2.8755 -0.2273
C 0.4536 -1.4420 1.3577
C 2.3821 -1.0454 -1.0336
C -0.9948 2.0169 -0.9016
H 0.0047 1.9502 -1.3323
H 1.8211 0.2719 1.1106
H -1.4688 -1.0576 2.2796
H 2.4711 -1.1083 -2.1133
C 0.9696 -0.1920 0.6007

Structure: C=C(C)[C@H]1NC(=O)[C@H]1OC

24
C9H12O2Si
C -2.1902 0.9439 1.5936
H -0.0132 -0.7483 1.8389
H -4.8609 1.6009 1.4566
C -1.1165 1.4963 1.0081
H 2.0768 -1.6754 2.1135
O 0.0070 0.8865 0.5764
C 2.2681 -1.6014 1.0531
C 0.8193 -0.3494 -2.1807
H -2.2160 -0.1247 1.7674
H 1.2551 -0.2401 -4.3889
C 1.5718 -0.9101 -1.1922
H -0.7733 -0.9919 0.2521
H 3.5080 -1.5788 -3.6226
C 1.3699 -1.0314 0.2396
H -3.8251 1.9222 3.5754
H -3.2939 3.4032 1.7545
C 0.0669 -0.5233 0.7738
H -0.1161 0.1636 -2.0467
O 2.7105 -1.4428 -1.7211
Si -3.6029 2.0049 2.1173
C 2.6697 -1.2136 -3.0592
C 1.5381 -0.5506 -3.3995
H -1.0496 2.5601 0.8181
H 3.1964 -1.9998 0.6727

Structure: C=C(CO/C=C/[SiH3])c1ccco1

24
C9H12O2Si
C 0.1270 1.4031 2.5611
H -0.5428 -1.4537 -2.6562
H -2.2569 0.1472 0.9798
H -2.5606 -0.4171 -3.4119
C 3.1861 -0.9010 0.9788
H 3.4901 -1.3467 -1.1256
H -0.0320 2.4514 -0.4282
C 2.9281 -0.8573 -0.3509
C -0.5893 1.7847 0.2271
O -1.1781 0.8270 -0.6512
H -2.5423 -2.7564 -2.8974
Si -2.0110 -1.4383 -2.4970
H 1.2385 0.1961 -1.4072
O 2.2716 -0.1748 1.6719
C 1.4044 0.3479 0.7567
H 3.9432 -1.3839 1.5680
H 0.7920 0.9971 3.3083
H -0.6983 2.0175 2.8915
C 0.3178 1.1693 1.2556
C -2.0143 -0.0638 -0.0568
H -1.3709 2.3587 0.7291
H -3.1751 -1.7544 -0.2070
C 1.7627 -0.0437 -0.4995
C -2.4898 -1.1088 -0.7389

Structure: C=C(CO/C=C\[SiH3])c1ccco1